Reaction thermochemistry, calculated (isolated molecules, 298.15 K, ±3 kJ/mol)

reaction: type; heat of reaction (kJ/mol); Gibbs energy of reaction (kJ/mol)
- ONC1CCCCS1 + chlorine, ClCl → ONC1CC(Cl)CCS1 + hydrogen chloride, Cl: chlorination of a saturated carbon; -132; -130
- ONC1CCCCS1 + hydrogen peroxide, OO → O=S1CCCCC1NO + water, O: oxidation of the sulfur atom with hydrogen peroxide; -228; -223
- ONC1CCCCS1 + chlorine, ClCl → ONC1CCC(Cl)CS1 + hydrogen chloride, Cl: chlorination of a saturated carbon; -143; -140
- ONC1CCCCSC1 + hydrogen peroxide, OO → O=S1CCCCC(NO)C1 + water, O: oxidation of the sulfur atom with hydrogen peroxide; -214; -207
- ONC1CCCCSC1 + chlorine, ClCl → ONC1CCCCSC1Cl + hydrogen chloride, Cl: chlorination of a saturated carbon; -118; -116
- ONC1CCCCSC1 + chlorine, ClCl → ONC1CCC(Cl)CSC1 + hydrogen chloride, Cl: chlorination of a saturated carbon; -129; -127
- ONC1CCCNC1 + chlorine, ClCl → ONC1CNCC(Cl)C1 + hydrogen chloride, Cl: chlorination of a saturated carbon; -132; -129
- ONC1CCCNC1 + chlorine, ClCl → ONC1CNCCC1Cl + hydrogen chloride, Cl: chlorination of a saturated carbon; -137; -133
- ONC1CCNC1 + chlorine, ClCl → ONC1CNC(Cl)C1 + hydrogen chloride, Cl: chlorination of a saturated carbon; -151; -149
- ONC1CCNC1 + chlorine, ClCl → ONC1CCNC1Cl + hydrogen chloride, Cl: chlorination of a saturated carbon; -154; -152